Calculated dissociation curves of NNC(N)=O and FC(F)F, O···C (gas phase, molecules kept rigid in the shapes that they have in contact, zero with the same shapes far apart, ±0.1 kcal/mol):

distance (Å),energy (kcal/mol)
2.64,-2.6
2.84,-5.4
3.04,-6.0
3.24,-5.6
3.44,-5.0
3.74,-3.8
4.04,-2.9
4.54,-1.8
5.04,-1.2
6.04,-0.5
7.04,-0.3
9.04,-0.1